# Computed bond strengths of CC(=O)NC=CCCc1ccccc1 (gas phase, 298.15 K, ±2 kJ/mol)

bond: radicals formed | bond dissociation enthalpy (kJ/mol)
C-C: [CH2]C=CNC(C)=O + [CH2]c1ccccc1 | 265.4
C-N: C[C]=O + [NH]C=CCCc1ccccc1 | 351.3
C-H: CC(=O)NC=C[CH]Cc1ccccc1 + [H] | 363.0
C-C: [CH3] + O=[C]NC=CCCc1ccccc1 | 375.8
C-H: CC(=O)NC=CC[CH]c1ccccc1 + [H] | 384.7
N-H: CC(=O)[N]C=CCCc1ccccc1 + [H] | 397.3
C-H: [CH2]C(=O)NC=CCCc1ccccc1 + [H] | 409.6
C-C: [CH]=CNC(C)=O + [CH2]Cc1ccccc1 | 440.6
C-C: [CH2]CC=CNC(C)=O + [c]1ccccc1 | 443.9
C-H: CC(=O)N[C]=CCCc1ccccc1 + [H] | 457.3
C-H: CC(=O)NC=[C]CCc1ccccc1 + [H] | 463.5
C-H: CC(=O)NC=CCCc1[c]cccc1 + [H] | 470.5
C-H: CC(=O)NC=CCCc1c[c]ccc1 + [H] | 470.9
C-N: CC([NH])=O + [CH]=CCCc1ccccc1 | 472.6
C-H: CC(=O)NC=CCCc1cc[c]cc1 + [H] | 472.7